Effects of one substituent, calculated (isolated molecules, 298.15 K, ±2 kJ/mol)

Bond dissociation enthalpy:

substituent,molecule,product,bond dissociation enthalpy (kJ/mol)
isopropyl,CC(C)C1(C)OCCO1,[CH2]C1(C(C)C)OCCO1 + [H],433
4-cyanophenyl,CC1(c2ccc(C#N)cc2)OCCO1,[CH2]C1(c2ccc(C#N)cc2)OCCO1 + [H],438
dimethylamino,CN(C)C1(C)OCCO1,[CH2]C1(N(C)C)OCCO1 + [H],436
acetyl,CC(=O)C1(C)OCCO1,[CH2]C1(C(C)=O)OCCO1 + [H],436
acetoxy,CC(=O)OC1(C)OCCO1,[CH2]C1(OC(C)=O)OCCO1 + [H],441

substituent,molecule,product,bond dissociation enthalpy (kJ/mol)
ethyl,CCCC(Br)CCO,CCC[C](Br)CCO + [H],404
4-(trifluoromethyl)phenyl,OCCC(Br)Cc1ccc(C(F)(F)F)cc1,OCC[C](Br)Cc1ccc(C(F)(F)F)cc1 + [H],405
fluoro,OCCC(Br)CF,OCC[C](Br)CF + [H],404
benzyl,OCCC(Br)CCc1ccccc1,OCC[C](Br)CCc1ccccc1 + [H],406
4-methoxyphenyl,COc1ccc(CC(Br)CCO)cc1,COc1ccc(C[C](Br)CCO)cc1 + [H],409

Proton affinity:

substituent,molecule,product,proton affinity (kJ/mol)
methoxy,C#Cc1ccc(OC)nn1,C#Cc1ccc(OC)n[nH+]1,935
cyclopropyl,C#Cc1ccc(C2CC2)nn1,C#Cc1ccc(C2CC2)n[nH+]1,943
ethynyl,C#Cc1ccc(C#C)nn1,C#Cc1ccc(C#C)[nH+]n1,918
dimethylamino,C#Cc1ccc(N(C)C)nn1,C#Cc1ccc(N(C)C)n[nH+]1,972
H,C#Cc1cccnn1,C#Cc1cccn[nH+]1,919